**Vibrations, computed (isolated molecules, harmonic)**

**N=C(Cc1ccccc1)C(N)=O, C9H10N2O**

Vibrational wavenumbers, cm⁻¹: 26, 40, 57, 79, 202, 258, 279, 332, 374, 390, 410, 490, 530, 554, 628, 636, 637, 712, 712, 746, 814, 853, 863, 909, 938, 985, 991, 1008, 1019, 1037, 1051, 1101, 1102, 1173, 1197, 1200, 1232, 1283, 1332, 1353, 1362, 1453, 1461, 1488, 1535, 1599, 1633, 1656, 1692, 1766, 3059, 3098, 3173, 3174, 3188, 3198, 3209, 3439, 3596, 3746
Zero-point energy: 111.6 kcal/mol
Entropy at 298.15 K (vibrations below 60 cm^-1 counted as 60): 436.9 J/(mol K)
Rotational constants (GHz): 2.666, 0.448, 0.444

**N=C(Cc1ccccc1)Cc1ccccc1, C15H15N**

Vibrational wavenumbers, cm⁻¹: 18, 22, 29, 54, 90, 99, 198, 261, 306, 335, 341, 410, 411, 452, 472, 492, 530, 608, 628, 629, 640, 711, 712, 746, 767, 796, 836, 856, 861, 863, 900, 935, 937, 965, 988, 990, 995, 1007, 1007, 1018, 1019, 1050, 1050, 1082, 1101, 1103, 1172, 1173, 1192, 1199, 1200, 1209, 1224, 1236, 1308, 1316, 1334, 1338, 1363, 1364, 1408, 1472, 1480, 1488, 1489, 1532, 1535, 1632, 1633, 1652, 1655, 1701, 3029, 3047, 3073, 3112, 3169, 3170, 3172, 3175, 3186, 3187, 3195, 3197, 3207, 3208, 3424
Zero-point energy: 163.2 kcal/mol
Entropy at 298.15 K (vibrations below 60 cm^-1 counted as 60): 491.7 J/(mol K)
Rotational constants (GHz): 1.142, 0.270, 0.248